**Reaction energies, calculated (isolated molecules, 298.15 K, from a machine-learned potential, ±0.6 kcal/mol)**

reaction	type	reaction enthalpy (kcal/mol)
Oc1nc(S)c[nH]1 + chlorine, ClCl → Oc1nc(S)c(Cl)[nH]1 + hydrogen chloride, Cl	chlorination of the aromatic ring	-25.2
Oc1nc(S)c[nH]1 + nitric acid, O[N+](=O)[O-] → O=[N+]([O-])c1[nH]c(O)nc1S + water, O	nitration of the aromatic ring with nitric acid	-31.1
Oc1ncc[nH]1 + chlorine, ClCl → Oc1nc(Cl)c[nH]1 + hydrogen chloride, Cl	chlorination of the aromatic ring	-27.5
Oc1ncc[nH]1 + nitric acid, O[N+](=O)[O-] → O=[N+]([O-])c1cnc(O)[nH]1 + water, O	nitration of the aromatic ring with nitric acid	-28.9
Oc1ncc[nH]1 + nitric acid, O[N+](=O)[O-] → O=[N+]([O-])c1c[nH]c(O)n1 + water, O	nitration of the aromatic ring with nitric acid	-28.3
Oc1ncc[nH]1 + chlorine, ClCl → Oc1ncc(Cl)[nH]1 + hydrogen chloride, Cl	chlorination of the aromatic ring	-25.6
Sc1nc(Cl)c[nH]1 + nitric acid, O[N+](=O)[O-] → O=[N+]([O-])c1[nH]c(S)nc1Cl + water, O	nitration of the aromatic ring with nitric acid	-25.7
Sc1nc(Cl)c[nH]1 + chlorine, ClCl → Sc1nc(Cl)c(Cl)[nH]1 + hydrogen chloride, Cl	chlorination of the aromatic ring	-25.0
Sc1ncc[nH]1 + chlorine, ClCl → Sc1ncc(Cl)[nH]1 + hydrogen chloride, Cl	chlorination of the aromatic ring	-25.6
Sc1ncc[nH]1 + chlorine, ClCl → Sc1nc(Cl)c[nH]1 + hydrogen chloride, Cl	chlorination of the aromatic ring	-27.3
Sc1ncc[nH]1 + nitric acid, O[N+](=O)[O-] → O=[N+]([O-])c1c[nH]c(S)n1 + water, O	nitration of the aromatic ring with nitric acid	-27.6
Sc1ncc[nH]1 + nitric acid, O[N+](=O)[O-] → O=[N+]([O-])c1cnc(S)[nH]1 + water, O	nitration of the aromatic ring with nitric acid	-28.1
c1nc(C2CC2)c[nH]1 + nitric acid, O[N+](=O)[O-] → O=[N+]([O-])c1nc(C2CC2)c[nH]1 + water, O	nitration of the aromatic ring with nitric acid	-27.3
c1nc(C2CC2)c[nH]1 + chlorine, ClCl → ClC1(c2c[nH]cn2)CC1 + hydrogen chloride, Cl	chlorination of a saturated carbon	-31.6
c1nc(C2CC2)c[nH]1 + chlorine, ClCl → Clc1[nH]cnc1C1CC1 + hydrogen chloride, Cl	chlorination of the aromatic ring	-28.4
c1nc(C2CC2)c[nH]1 + chlorine, ClCl → Clc1nc(C2CC2)c[nH]1 + hydrogen chloride, Cl	chlorination of the aromatic ring	-27.1
C#Cc1cccc(O)n1 + nitric acid, O[N+](=O)[O-] → C#Cc1nc(O)ccc1[N+](=O)[O-] + water, O	nitration of the aromatic ring with nitric acid	-24.1
C#Cc1cccc(O)n1 + chlorine, ClCl → C#Cc1cc(Cl)cc(O)n1 + hydrogen chloride, Cl	chlorination of the aromatic ring	-28.7
C#Cc1cccc(O)n1 + hydrogen, [H][H] → C=Cc1cccc(O)n1	hydrogenation of the C#C bond to C=C	-44.2
C#Cc1cccc(S)n1 + chlorine, ClCl → C#Cc1nc(S)ccc1Cl + hydrogen chloride, Cl	chlorination of the aromatic ring	-27.1
C#Cc1cccc(S)n1 + chlorine, ClCl → C#Cc1cc(Cl)cc(S)n1 + hydrogen chloride, Cl	chlorination of the aromatic ring	-28.6
C#Cc1cccc(S)n1 + nitric acid, O[N+](=O)[O-] → C#Cc1nc(S)ccc1[N+](=O)[O-] + water, O	nitration of the aromatic ring with nitric acid	-23.7
C=Cc1cccc(N)n1 + hydrogen chloride, Cl → Nc1cccc(CCCl)n1	addition of hydrogen chloride to the C=C bond	-13.2
C=Cc1cccc(N)n1 + hydrogen bromide, Br → CC(Br)c1cccc(N)n1	addition of hydrogen bromide to the C=C bond	-16.2
C=Cc1cccc(N)n1 + hydrogen bromide, Br → Nc1cccc(CCBr)n1	addition of hydrogen bromide to the C=C bond	-15.5
CCc1cccc(F)n1 + chlorine, ClCl → CCc1nc(F)ccc1Cl + hydrogen chloride, Cl	chlorination of the aromatic ring	-27.7
CCc1cccc(F)n1 + nitric acid, O[N+](=O)[O-] → CCc1ccc([N+](=O)[O-])c(F)n1 + water, O	nitration of the aromatic ring with nitric acid	-22.4
CCc1cccc(F)n1 + chlorine, ClCl → CCc1ccc(Cl)c(F)n1 + hydrogen chloride, Cl	chlorination of the aromatic ring	-26.0
CCc1cccc(F)n1 + chlorine, ClCl → CC(Cl)c1cccc(F)n1 + hydrogen chloride, Cl	chlorination of a saturated carbon	-29.4